One bond to hydrogen stretched or pressed: calculated positions (nm) and forces (kJ/mol/nm, ±9); atoms in the order of the SMILES, hydrogens last

| molecule | bond | relaxed length (nm) | length (nm) | force on H, away from its neighbour (kJ/mol/nm) | energy above the relaxed shape (kJ/mol) |
| --- | --- | --- | --- | --- | --- |
| C=CCS/C=C/Cl | C6–H14 | 0.1078 | 0.0993 | 3780 | 15.0 |
| O=C\C=C/C=C/C=C/C=O | C9–H18 | 0.1105 | 0.1215 | -2274 | 14.0 |

## C=CCS/C=C/Cl

atom x y z Fx Fy Fz
C1 -0.0591 -0.1847 -0.1089 -6 -26 18
C2 -0.1276 -0.1153 -0.0180 20 -3 -31
C3 -0.1457 0.0325 -0.0246 -9 15 -19
S4 -0.0611 0.1185 0.1119 6 -3 9
C5 0.1046 0.0768 0.0749 5 -99 -21
C6 0.2024 0.1659 0.0898 521 -3514 -913
Cl7 0.3684 0.1233 0.0698 6 -18 -12
H8 -0.0140 -0.1359 -0.1942 -5 -1 -2
H9 -0.0472 -0.2919 -0.1006 0 29 0
H10 -0.1711 -0.1654 0.0676 -1 -6 11
H11 -0.1108 0.0728 -0.1195 2 -2 13
H12 -0.2503 0.0601 -0.0116 -1 4 -2
H13 0.1254 -0.0256 0.0463 -11 4 3
H14 0.1874 0.2608 0.1149 -529 3622 945

## O=C\C=C/C=C/C=C/C=O

atom x y z Fx Fy Fz
O1 -0.0343 -0.0995 0.3350 -11 -3 -7
C2 0.0647 -0.0385 0.3699 3 -6 15
C3 0.1520 0.0413 0.2824 12 9 -44
C4 0.1363 0.0603 0.1495 -14 -15 39
C5 0.0312 0.0066 0.0664 -3 8 -13
C6 0.0264 0.0334 -0.0660 -14 -10 6
C7 -0.0764 -0.0181 -0.1528 26 11 -37
C8 -0.0828 0.0072 -0.2850 -108 -100 122
C9 -0.1904 -0.0492 -0.3667 -1380 -1109 700
O10 -0.2017 -0.0304 -0.4858 -33 -99 334
H11 0.0957 -0.0403 0.4757 -3 -2 1
H12 0.2363 0.0882 0.3316 4 7 11
H13 0.2095 0.1221 0.0988 9 7 -4
H14 -0.0439 -0.0558 0.1127 6 2 -3
H15 0.1026 0.0964 -0.1107 15 10 -5
H16 -0.1524 -0.0812 -0.1079 -19 -7 2
H17 -0.0096 0.0692 -0.3351 -8 2 -28
H18 -0.2703 -0.1181 -0.3064 1520 1296 -1087